# Calculated electron affinities of radicals (isolated molecules, 298.15 K, ±1.9 kJ/mol)

| radical | anion | electron affinity (kJ/mol) |
| --- | --- | --- |
| NCCOC(=O)[C](N)N | NCCOC(=O)[C-](N)N | 72.9 |
| NCOC(=O)[C](N)O | NCOC(=O)[C-](N)O | 80.7 |
| NCCOC(=O)[C](N)O | NCCOC(=O)[C-](N)O | 96.5 |
| N[C](O)C(=O)OCS | N[C-](O)C(=O)OCS | 105.6 |
| NCOC(=O)[C](N)F | NCOC(=O)[C-](N)F | 113.9 |
| [NH]CCOC(=O)C(N)F | [NH-]CCOC(=O)C(N)F | 114.6 |
| [NH]CCOC(=O)C(N)O | [NH-]CCOC(=O)C(N)O | 116.9 |
| N[C](O)C(=O)OCCl | N[C-](O)C(=O)OCCl | 121.7 |
| NCCOC(=O)[C](N)F | NCCOC(=O)[C-](N)F | 126.6 |
| NC[C](N)C(=O)OCO | NC[C-](N)C(=O)OCO | 136.2 |
| [NH]CC(N)C(=O)OCO | [NH-]CC(N)C(=O)OCO | 139.0 |
| NCOC(=O)[C](N)Br | NCOC(=O)[C-](N)Br | 140.7 |
| N[C](S)C(=O)OCF | N[C-](S)C(=O)OCF | 155.8 |
| [NH]C(CN)C(=O)OCO | [NH-]C(CN)C(=O)OCO | 156.1 |
| N[C](S)C(=O)OCO | N[C-](S)C(=O)OCO | 156.8 |
| [NH]C(O)C(=O)OCN | [NH-]C(O)C(=O)OCN | 170.5 |
| [NH]C(N)C(=O)OCCN | [NH-]C(N)C(=O)OCCN | 173.7 |
| N[C](S)C(=O)OCBr | N[C-](S)C(=O)OCBr | 181.2 |
| [NH]C(O)C(=O)OCCN | [NH-]C(O)C(=O)OCCN | 184.3 |
| [NH]C(O)C(=O)OCS | [NH-]C(O)C(=O)OCS | 185.5 |
| [NH]C(O)C(=O)OCCl | [NH-]C(O)C(=O)OCCl | 197.2 |
| NCOC(=O)C(N)[O] | NCOC(=O)C(N)[O-] | 248.7 |
| NC(O)C(=O)OC[S] | NC(O)C(=O)OC[S-] | 264.5 |
| NC([S])C(=O)OCO | NC([S-])C(=O)OCO | 265.9 |
| NC([O])C(=O)OCS | NC([O-])C(=O)OCS | 267.2 |
| NC([S])C(=O)OCF | NC([S-])C(=O)OCF | 268.9 |
| NC([S])C(=O)OCBr | NC([S-])C(=O)OCBr | 269.4 |
| NC([O])C(=O)OCCl | NC([O-])C(=O)OCCl | 280.0 |
| NCCOC(=O)C(N)[O] | NCCOC(=O)C(N)[O-] | 284.1 |